## Vibrations (calculated, gas phase, harmonic)

### CCO[C@@]1(O)NCC[C@@H]2CCCO[C@@]21C(F)F, C11H19F2NO3

Frequencies (harmonic, cm-1): 35, 57, 80, 98, 132, 148, 187, 213, 237, 247, 273, 285, 301, 306, 322, 339, 361, 371, 381, 411, 436, 483, 522, 535, 547, 581, 612, 681, 718, 790, 810, 819, 848, 853, 877, 908, 923, 948, 955, 996, 1032, 1041, 1050, 1074, 1076, 1093, 1107, 1117, 1131, 1141, 1154, 1173, 1190, 1194, 1209, 1229, 1241, 1265, 1271, 1295, 1304, 1323, 1328, 1370, 1379, 1385, 1392, 1396, 1399, 1406, 1407, 1424, 1428, 1431, 1480, 1493, 1494, 1497, 1500, 1507, 1509, 1527, 1538, 3034, 3038, 3045, 3045, 3050, 3054, 3056, 3062, 3082, 3092, 3099, 3104, 3119, 3126, 3126, 3131, 3168, 3551, 3832
Zero-point energy: 810.1 kJ/mol
Entropy at 298.15 K (vibrations below 60 cm^-1 counted as 60): 523.4 J/(mol K)
Rotational constants (GHz): 0.713, 0.427, 0.353

### CCO[C@@]1(O)NCC[C@@H]2CCCO[C@]21C(F)F, C11H19F2NO3

Frequencies (harmonic, cm-1): 43, 74, 93, 101, 131, 152, 187, 202, 222, 244, 259, 289, 313, 319, 330, 358, 380, 385, 399, 424, 430, 473, 519, 548, 550, 576, 598, 618, 720, 760, 791, 829, 859, 870, 893, 902, 920, 935, 981, 997, 1014, 1057, 1068, 1084, 1088, 1098, 1116, 1138, 1145, 1154, 1162, 1175, 1189, 1190, 1198, 1218, 1228, 1258, 1267, 1304, 1308, 1322, 1340, 1365, 1376, 1381, 1389, 1400, 1403, 1413, 1417, 1428, 1431, 1438, 1483, 1485, 1492, 1498, 1508, 1509, 1513, 1524, 1539, 2982, 3006, 3036, 3037, 3041, 3045, 3048, 3051, 3071, 3087, 3090, 3098, 3116, 3119, 3130, 3138, 3161, 3561, 3793
Zero-point energy: 809.9 kJ/mol
Entropy at 298.15 K (vibrations below 60 cm^-1 counted as 60): 519.6 J/(mol K)
Rotational constants (GHz): 0.679, 0.401, 0.390

### CCO[C@@]1(OC(=O)[C@@H]2O[C@@H]3CCS[C@@H]3O2)CC[C@H](C)[C@@H]1N, C14H23NO5S

Frequencies (harmonic, cm-1): 21, 36, 48, 61, 66, 79, 107, 113, 117, 161, 179, 194, 217, 228, 242, 272, 281, 303, 321, 323, 331, 333, 366, 378, 389, 423, 450, 474, 526, 576, 612, 630, 660, 669, 684, 705, 762, 782, 812, 818, 820, 837, 847, 873, 882, 890, 915, 934, 948, 958, 964, 970, 997, 1007, 1025, 1032, 1051, 1064, 1067, 1084, 1111, 1115, 1127, 1144, 1154, 1175, 1182, 1199, 1204, 1208, 1238, 1246, 1259, 1271, 1286, 1307, 1311, 1318, 1329, 1338, 1344, 1350, 1354, 1357, 1364, 1379, 1393, 1401, 1406, 1406, 1416, 1425, 1474, 1480, 1492, 1496, 1503, 1507, 1510, 1516, 1529, 1672, 1813, 3030, 3043, 3047, 3052, 3056, 3058, 3065, 3067, 3068, 3088, 3088, 3092, 3101, 3104, 3110, 3114, 3122, 3131, 3140, 3144, 3152, 3493, 3579
Zero-point energy: 980.8 kJ/mol
Entropy at 298.15 K (vibrations below 60 cm^-1 counted as 60): 621.5 J/(mol K)
Rotational constants (GHz): 0.530, 0.191, 0.162